**Geometry and vibrations (computed, gas phase, Å, at the energy minimum)**

**C[Si](C)(C)[C@@H]1CC[C@H](S(C)(=O)=O)CC1, C10H22O2SSi**

Frequencies (harmonic, cm-1): 16, 34, 40, 111, 125, 139, 156, 163, 170, 182, 191, 196, 204, 226, 249, 258, 289, 298, 328, 356, 387, 421, 448, 480, 515, 608, 624, 675, 687, 698, 703, 731, 760, 772, 791, 793, 842, 858, 860, 882, 906, 916, 942, 966, 972, 1016, 1054, 1085, 1086, 1114, 1162, 1178, 1192, 1203, 1257, 1286, 1288, 1296, 1316, 1320, 1335, 1340, 1350, 1361, 1369, 1388, 1394, 1400, 1458, 1459, 1461, 1462, 1464, 1470, 1472, 1477, 1485, 1491, 1495, 1503, 2960, 3024, 3025, 3026, 3028, 3029, 3039, 3040, 3052, 3063, 3072, 3086, 3093, 3099, 3106, 3107, 3109, 3110, 3111, 3114, 3166, 3180
Zero-point energy: 8.437 eV
Entropy at 298.15 K (vibrations below 60 cm^-1 counted as 60): 560.0 J/(mol K)
Rotational constants (GHz): 1.122, 0.288, 0.285

36
C[Si](C)(C)[C@@H]1CC[C@H](S(C)(=O)=O)CC1 C10H22O2SSi
H 0.1785 0.5376 1.5384
C -0.6352 -0.1400 1.2722
H 4.6388 -2.0291 0.8393
O 2.5825 -0.0475 0.9545
H -1.0878 -2.2323 1.4463
C 0.2172 -0.4376 -1.0724
C -1.9528 1.8575 -2.4577
H 1.0621 0.2332 -0.9097
C -0.9698 0.0196 -0.2160
C 0.9076 -2.1039 0.7429
Si -1.5138 1.7740 -0.6405
C 0.6404 -1.8684 -0.7443
H -2.7215 1.1263 -2.7138
C -0.1306 2.9750 -0.2723
H -0.1729 -2.5465 -1.0186
C 3.6885 -2.3275 0.4026
H -1.8232 -0.6378 -0.4413
H -2.7904 2.2425 1.4433
H -1.0844 1.6656 -3.0891
H 3.5352 -3.3949 0.5353
C -0.2329 -1.5724 1.6171
H -3.8255 1.4947 0.2263
O 2.6068 -1.8126 2.6978
H 3.6501 -2.0421 -0.6437
H 1.5019 -2.1634 -1.3462
S 2.4668 -1.4330 1.3199
H 0.7653 2.7422 -0.8492
H -2.3362 2.8457 -2.7168
H -1.4947 0.1339 1.8870
H 1.0316 -3.1726 0.9354
H -3.3992 3.1995 0.0972
C -3.0200 2.2153 0.3774
H -0.0373 -0.3889 -2.1331
H 0.1442 2.9554 0.7830
H 0.0410 -1.6623 2.6680
H -0.4304 3.9948 -0.5197

**C[Si](C)(C)[C@@H]1CC[C@@H](c2ccc(C#N)cc2)CC1, C16H23NSi**

Frequencies (harmonic, cm-1): 21, 30, 32, 53, 98, 101, 143, 146, 150, 156, 161, 174, 191, 192, 224, 228, 251, 279, 300, 315, 377, 407, 418, 448, 473, 494, 523, 552, 569, 625, 656, 675, 692, 699, 711, 745, 746, 762, 781, 797, 821, 849, 853, 859, 860, 864, 890, 907, 916, 967, 980, 989, 1017, 1040, 1046, 1074, 1092, 1113, 1128, 1151, 1196, 1200, 1222, 1237, 1244, 1264, 1287, 1287, 1295, 1306, 1308, 1312, 1332, 1336, 1362, 1370, 1376, 1385, 1400, 1447, 1459, 1460, 1461, 1471, 1472, 1478, 1483, 1488, 1492, 1500, 1546, 1610, 1659, 2280, 2968, 3005, 3006, 3009, 3018, 3023, 3026, 3026, 3027, 3065, 3066, 3070, 3074, 3107, 3107, 3109, 3110, 3112, 3112, 3180, 3184, 3207, 3208
Zero-point energy: 9.526 eV
Entropy at 298.15 K (vibrations below 60 cm^-1 counted as 60): 603.3 J/(mol K)
Rotational constants (GHz): 1.376, 0.125, 0.124

41
C[Si](C)(C)[C@@H]1CC[C@@H](c2ccc(C#N)cc2)CC1 C16H23NSi
C -0.9952 4.2774 -1.9574
C 1.4233 -3.4296 1.9580
H -2.5536 -3.6580 1.5044
C -0.5065 -0.5293 1.3817
C -1.6128 -3.7465 2.0502
H 1.8241 5.6797 -0.6924
H 1.3833 0.4895 -1.9128
C 0.4315 1.2570 -0.1334
H -1.6677 -3.0898 2.9192
H 2.0824 3.3868 0.1921
C 1.0804 4.9254 -0.9041
C -0.7068 0.8734 0.8157
C 1.2189 3.6354 -0.4107
H 1.7145 -1.2155 -0.1554
H -0.9576 -4.4678 -1.0950
C 0.7568 -1.1835 -0.6870
C -0.0724 -4.5409 -0.4610
H 0.8309 -1.9000 -1.5075
C 0.5566 0.2196 -1.2525
H -1.8542 4.5347 -2.5598
H -1.5374 -4.7717 2.4160
H -0.0155 -5.5651 -0.0889
Si -0.1545 -3.3254 0.9578
H -1.3085 -1.5876 -0.2971
H -0.3544 0.2359 -1.8585
C -0.3690 -1.5819 0.2751
H 1.5562 -4.4357 2.3592
H 2.2991 -3.1999 1.3495
C 0.2662 2.6520 -0.6761
C -0.1855 6.5791 -2.1949
C -0.0311 5.2495 -1.6808
H 1.4102 -2.7382 2.8017
H -1.5952 2.2507 -1.6779
H -1.6547 0.9088 0.2702
H 0.3984 -0.5341 1.9994
H 1.3636 1.2373 0.4422
C -0.8415 2.9944 -1.4571
N -0.3112 7.6532 -2.6100
H -1.3382 -0.7769 2.0444
H 0.8031 -4.3692 -1.0883
H -0.7760 1.6069 1.6217